## Conformers, computed (isolated molecules, atoms numbered as in the SMILES, hydrogens last, machine-learned potential, ±0.4 kJ/mol)

### CC(=O)N/C=C\C=N/C(F)F

conformer: shape | energy above the lowest (kJ/mol)
1: C1-C2-N4-C5 -179°; C2-N4-C5-C6 -179°; C5-C6-C7-N8 -176°; C7-N8-C9-F10 -67° | 0.0
2: C1-C2-N4-C5 179°; C2-N4-C5-C6 180°; C5-C6-C7-N8 -51°; C7-N8-C9-F10 -135° | 1.4
3: C1-C2-N4-C5 -178°; C2-N4-C5-C6 -178°; C5-C6-C7-N8 -52°; C7-N8-C9-F10 109° | 1.9
4: C1-C2-N4-C5 178°; C2-N4-C5-C6 180°; C5-C6-C7-N8 -180°; C7-N8-C9-F10 -60° | 3.5
5: C1-C2-N4-C5 0°; C2-N4-C5-C6 178°; C5-C6-C7-N8 177°; C7-N8-C9-F10 -178° | 6.5

### C#CC[C@H](C#N)CCCO

1: C2-C3-C4-C5 -175°; C3-C4-C7-C8 174°; C4-C7-C8-C9 62°; C7-C8-C9-O10 -68°; C8-C9-O10-H21 -61° | 0.0
2: C2-C3-C4-C5 64°; C3-C4-C7-C8 179°; C4-C7-C8-C9 54°; C7-C8-C9-O10 52°; C8-C9-O10-H21 174° | 2.1
3: C2-C3-C4-C5 -63°; C3-C4-C7-C8 177°; C4-C7-C8-C9 54°; C7-C8-C9-O10 52°; C8-C9-O10-H21 177° | 2.2
4: C2-C3-C4-C5 -175°; C3-C4-C7-C8 -179°; C4-C7-C8-C9 76°; C7-C8-C9-O10 -65°; C8-C9-O10-H21 -175° | 2.5
5: C2-C3-C4-C5 69°; C3-C4-C7-C8 -56°; C4-C7-C8-C9 -64°; C7-C8-C9-O10 72°; C8-C9-O10-H21 176° | 2.9

### CS[C@H]1CO[C@@H](O)C1

1: C1-S2-C3-C4 -66°; O5-C6-O7-H16 -58° | 0.0
2: C1-S2-C3-C4 70°; O5-C6-O7-H16 -60° | 0.9
3: C1-S2-C3-C4 -178°; O5-C6-O7-H16 64° | 1.0
4: C1-S2-C3-C4 66°; O5-C6-O7-H16 59° | 2.7
5: C1-S2-C3-C4 176°; O5-C6-O7-H16 -60° | 2.7

### Nc1ccc(C(=O)CC(=O)c2ccco2)cc1

1: H18-N1-C2-C3 -24°; C4-C5-C6-O7 178°; C5-C6-C8-C9 73°; C6-C8-C9-O10 -111°; C8-C9-C11-C12 -1° | 0.0
2: H18-N1-C2-C3 159°; C4-C5-C6-O7 -178°; C5-C6-C8-C9 -71°; C6-C8-C9-O10 113°; C8-C9-C11-C12 1° | 0.0
3: H18-N1-C2-C3 -24°; C4-C5-C6-O7 -1°; C5-C6-C8-C9 72°; C6-C8-C9-O10 -112°; C8-C9-C11-C12 -1° | 0.2

### C=Cc1cc(NN)c(/C=N/c2cccc(N(C)C)c2)c(Br)c1C

1: C1-C2-C3-C4 38°; C4-C5-N6-N7 -16°; C5-N6-N7-H29 135°; C5-C8-C9-N10 2°; C9-N10-C11-C12 42°; hydrogen bond N6-H···N10 1.85 Å | 0.0
2: C1-C2-C3-C4 -39°; C4-C5-N6-N7 11°; C5-N6-N7-H29 -70°; C5-C8-C9-N10 -2°; C9-N10-C11-C12 38°; hydrogen bond N6-H···N10 1.87 Å | 0.3
3: C1-C2-C3-C4 -37°; C4-C5-N6-N7 -10°; C5-N6-N7-H29 -109°; C5-C8-C9-N10 -1°; C9-N10-C11-C12 -42°; hydrogen bond N6-H···N10 1.85 Å | 0.4
4: C1-C2-C3-C4 -40°; C4-C5-N6-N7 -3°; C5-N6-N7-H29 62°; C5-C8-C9-N10 -2°; C9-N10-C11-C12 -143°; hydrogen bond N6-H···N10 1.88 Å | 0.4
5: C1-C2-C3-C4 -40°; C4-C5-N6-N7 5°; C5-N6-N7-H29 54°; C5-C8-C9-N10 4°; C9-N10-C11-C12 143°; hydrogen bond N6-H···N10 1.88 Å | 0.5

### C=Cc1cc(NN)c(/C=N\c2cccc(N(C)C)c2)c(Br)c1C

1: C1-C2-C3-C4 -35°; C4-C5-N6-N7 -32°; C5-N6-N7-H29 151°; C5-C8-C9-N10 -57°; C9-N10-C11-C12 131° | 0.0
2: C1-C2-C3-C4 -36°; C4-C5-N6-N7 -25°; C5-N6-N7-H29 80°; C5-C8-C9-N10 -63°; C9-N10-C11-C12 128° | 2.2
3: C1-C2-C3-C4 -35°; C4-C5-N6-N7 -33°; C5-N6-N7-H29 -93°; C5-C8-C9-N10 -57°; C9-N10-C11-C12 -54° | 3.1
4: C1-C2-C3-C4 -36°; C4-C5-N6-N7 -35°; C5-N6-N7-H29 -38°; C5-C8-C9-N10 -64°; C9-N10-C11-C12 -66° | 5.3
5: C1-C2-C3-C4 -140°; C4-C5-N6-N7 -26°; C5-N6-N7-H29 -39°; C5-C8-C9-N10 -64°; C9-N10-C11-C12 128° | 7.3